# Conformers of C[C@@H]1N[C@H]2CCC[C@]2(C)CCO1, computed (isolated molecules, atoms numbered as in the SMILES, hydrogens last, ±0.1 kcal/mol)

{"conformer": "1", "shape": "differs in other angles", "delta_e_kcal_per_mol": 0.00}
{"conformer": "2", "shape": "differs in other angles", "delta_e_kcal_per_mol": 0.46}
{"conformer": "3", "shape": "differs in other angles", "delta_e_kcal_per_mol": 3.31}
{"conformer": "4", "shape": "differs in other angles", "delta_e_kcal_per_mol": 6.11}